## Computed electron affinities of radicals (gas phase, 298.15 K, ±0.4 kcal/mol)

| radical | anion | electron affinity (kcal/mol) |
| --- | --- | --- |
| C1CC(C2C[N]2)C1 | C1CC(C2C[N-]2)C1 | 22.2 |